Deprotonation enthalpies of CCC(O)[Si](C)(C)C (computed, isolated molecules, 298.15 K, from a machine-learned potential, ±0.02 eV)

ion formed	atom	deprotonation enthalpy (eV)
CCC([O-])[Si](C)(C)C	O	16.041